**Tautomers (computed, isolated molecules, 298.15 K, ±2 kJ/mol)**

tautomer A,tautomer B,ΔH (A to B) (kJ/mol),ΔG (A to B) (kJ/mol)
CC(O)=CS(=O)(=O)NCC#N,CC(=O)CS(=O)(=O)NCC#N,-22.9,-24.7
C=C(O)CS(=O)(=O)NCC#N,CC(=O)CS(=O)(=O)NCC#N,-50.9,-52.3
C=CCC(C=C)N=O,C=CCC(C=C)=NO,-84.9,-80.9
N#CCN=C(O)Cc1ccccc1,N#CCNC(=O)Cc1ccccc1,-56.5,-57.7
N#CCNC(O)=Cc1ccccc1,N#CCNC(=O)Cc1ccccc1,-86.2,-88.4
CN(C=CO)C=CCO,CN(C=CCO)CC=O,-20.0,-20.5